Calculated bond strengths of CC(C)C=NC(=O)CC(F)F (gas phase, 298.15 K, machine-learned potential, ±0.02 eV)

{"bond": "C-C", "radicals_formed": "CC(C)C=N[C]=O + [CH2]C(F)F", "bond_dissociation_enthalpy_ev": 3.216}
{"bond": "C-C", "radicals_formed": "methyl radical ([CH3]) + C[CH]C=NC(=O)CC(F)F", "bond_dissociation_enthalpy_ev": 3.278}
{"bond": "C-N", "radicals_formed": "CC(C)C=[N] + O=[C]CC(F)F", "bond_dissociation_enthalpy_ev": 3.398}
{"bond": "C-H", "radicals_formed": "C[C](C)C=NC(=O)CC(F)F + hydrogen atom ([H])", "bond_dissociation_enthalpy_ev": 3.565}
{"bond": "C-C", "radicals_formed": "[CH2]C(=O)N=CC(C)C + F[CH]F", "bond_dissociation_enthalpy_ev": 3.886}
{"bond": "C-C", "radicals_formed": "isopropyl radical (C[CH]C) + [CH]=NC(=O)CC(F)F", "bond_dissociation_enthalpy_ev": 3.992}
{"bond": "C-H", "radicals_formed": "CC(C)C=NC(=O)[CH]C(F)F + hydrogen atom ([H])", "bond_dissociation_enthalpy_ev": 4.203}
{"bond": "C-H", "radicals_formed": "CC(C)[C]=NC(=O)CC(F)F + hydrogen atom ([H])", "bond_dissociation_enthalpy_ev": 4.280}
{"bond": "C-H", "radicals_formed": "[CH2]C(C)C=NC(=O)CC(F)F + hydrogen atom ([H])", "bond_dissociation_enthalpy_ev": 4.438}
{"bond": "C-H", "radicals_formed": "CC(C)C=NC(=O)C[C](F)F + hydrogen atom ([H])", "bond_dissociation_enthalpy_ev": 4.464}
{"bond": "C-F", "radicals_formed": "CC(C)C=NC(=O)C[CH]F + fluorine atom ([F])", "bond_dissociation_enthalpy_ev": 5.255}